## Bond dissociation enthalpies, computed (isolated molecules, 298.15 K, ±0.02 eV)

### CN(C)N1CCC(Br)CC1=O

| bond | radicals formed | bond dissociation enthalpy (eV) |
| --- | --- | --- |
| C-H | CN(C)N1CC[C](Br)CC1=O + hydrogen atom, [H] | 4.253 |
| C-H | CN(C)N1C[CH]C(Br)CC1=O + hydrogen atom, [H] | 4.197 |
| C-H | [CH2]N(C)N1CCC(Br)CC1=O + hydrogen atom, [H] | 4.147 |
| C-H | CN(C)N1CCC(Br)[CH]C1=O + hydrogen atom, [H] | 4.025 |
| C-H | CN(C)N1[CH]CC(Br)CC1=O + hydrogen atom, [H] | 3.978 |
| C-Br | CN(C)N1CC[CH]CC1=O + bromine atom, [Br] | 3.087 |
| C-N | methyl radical, [CH3] + C[N]N1CCC(Br)CC1=O | 3.059 |
| N-N | C[N]C + O=C1CC(Br)CC[N]1 | 3.013 |

### C=CCCCCN

| bond | radicals formed | bond dissociation enthalpy (eV) |
| --- | --- | --- |
| C-H | [CH]=CCCCCN + hydrogen atom, [H] | 4.819 |
| C-H | C=[C]CCCCN + hydrogen atom, [H] | 4.667 |
| C-C | vinyl radical, [CH]=C + [CH2]CCCN | 4.348 |
| C-H | C=CCC[CH]CN + hydrogen atom, [H] | 4.302 |
| N-H | C=CCCCC[NH] + hydrogen atom, [H] | 4.302 |
| C-H | C=CC[CH]CCN + hydrogen atom, [H] | 4.299 |
| C-H | C=CCCC[CH]N + hydrogen atom, [H] | 3.995 |
| C-C | [CH2]CC=C + [CH2]CN | 3.871 |
| C-N | [CH2]CCCC=C + amino radical, [NH2] | 3.699 |
| C-H | C=C[CH]CCCN + hydrogen atom, [H] | 3.689 |
| C-C | [CH2]CCC=C + [CH2]N | 3.549 |
| C-C | allyl radical, [CH2]C=C + [CH2]CCN | 3.224 |

### COC(=O)c1cccc(C=CCCN)c1

| bond | radicals formed | bond dissociation enthalpy (eV) |
| --- | --- | --- |
| C-C | COC(=O)c1c[c]ccc1 + [CH]=CCCN | 5.083 |
| C-H | COC(=O)c1[c]ccc(C=CCCN)c1 + hydrogen atom, [H] | 4.945 |
| C-H | COC(=O)c1[c]c(C=CCCN)ccc1 + hydrogen atom, [H] | 4.945 |
| C-H | COC(=O)c1c[c]cc(C=CCCN)c1 + hydrogen atom, [H] | 4.895 |
| C-H | COC(=O)c1cc[c]c(C=CCCN)c1 + hydrogen atom, [H] | 4.866 |
| C-H | COC(=O)c1cccc(C=[C]CCN)c1 + hydrogen atom, [H] | 4.683 |
| C-C | CO[C]=O + NCCC=Cc1c[c]ccc1 | 4.675 |
| C-H | COC(=O)c1cccc([C]=CCCN)c1 + hydrogen atom, [H] | 4.531 |
| C-C | [CH]=Cc1cccc(C(=O)OC)c1 + [CH2]CN | 4.423 |
| C-O | methoxy radical, C[O] + NCCC=Cc1cccc([C]=O)c1 | 4.359 |
| N-H | COC(=O)c1cccc(C=CCC[NH])c1 + hydrogen atom, [H] | 4.343 |
| C-H | [CH2]OC(=O)c1cccc(C=CCCN)c1 + hydrogen atom, [H] | 4.299 |
| C-H | COC(=O)c1cccc(C=CC[CH]N)c1 + hydrogen atom, [H] | 4.022 |
| C-O | methyl radical, [CH3] + NCCC=Cc1cccc(C([O])=O)c1 | 3.792 |
| C-N | [CH2]CC=Cc1cccc(C(=O)OC)c1 + amino radical, [NH2] | 3.757 |
| C-H | COC(=O)c1cccc(C=C[CH]CN)c1 + hydrogen atom, [H] | 3.584 |
| C-C | [CH2]C=Cc1cccc(C(=O)OC)c1 + [CH2]N | 2.779 |

### Fc1cnco1

| bond | radicals formed | bond dissociation enthalpy (eV) |
| --- | --- | --- |
| C-F | fluorine atom, [F] + [c]1cnco1 | 5.633 |
| C-H | Fc1[c]nco1 + hydrogen atom, [H] | 5.248 |
| C-H | Fc1cn[c]o1 + hydrogen atom, [H] | 5.178 |